A distorted molecule, calculated positions (Å) and forces (kcal/mol/Å, ±0.2). Atoms in the order of the SMILES, hydrogens last

O=C(/C=C/[C@H](O)S)C1CC1:

Energy above the relaxed shape: 67.8 kcal/mol

atom x y z Fx Fy Fz
O1 -1.693 1.264 -1.121 -4.3 -42.8 9.0
C2 -1.026 0.425 -0.467 63.6 190.7 -30.5
C3 0.290 1.038 0.030 -27.2 -25.5 1.0
C4 1.181 0.296 0.691 40.7 20.3 -27.1
C5 2.582 0.880 0.967 -61.3 -12.7 110.5
O6 2.481 2.286 0.828 54.4 -5.6 -6.2
S7 3.897 0.006 0.162 43.1 -6.5 86.7
C8 -1.311 -0.805 -0.091 -119.5 -183.0 9.4
C9 -2.343 -1.693 -1.177 74.3 -3.2 -35.4
C10 -2.952 -1.089 -0.034 25.9 12.9 -7.7
H11 0.398 2.102 -0.171 2.6 -9.5 -0.7
H12 1.054 -0.768 0.849 3.0 4.4 3.5
H13 2.634 0.635 2.220 15.4 11.5 -73.4
H14 3.421 2.608 0.902 -35.0 -5.9 -3.2
H15 3.402 0.133 -0.946 -37.7 8.6 -93.3
H16 -0.710 -1.559 0.478 -15.2 32.9 -13.4
H17 -1.872 -2.717 -1.493 -35.3 35.9 41.0
H18 -2.467 -1.161 -2.071 1.5 22.6 -26.6
H19 -3.189 -1.873 0.583 -17.0 -23.0 58.2
H20 -3.665 -0.226 -0.120 28.0 -22.0 -1.9